# Electron affinities of radicals, computed (gas phase, 298.15 K, from a machine-learned potential, ±0.4 kcal/mol)

| radical | anion | electron affinity (kcal/mol) |
| --- | --- | --- |
| [C]#CC[SiH2]CSC | [C-]#CC[SiH2]CSC | 72.3 |
| [C]#CC[SiH2]OC | [C-]#CC[SiH2]OC | 69.8 |
| [C]#C[SiH2]CO | [C-]#C[SiH2]CO | 84.7 |